Geometry, computed (isolated molecules, Å, at the energy minimum)

Clc1ccc(COc2ccncn2)nn1, C9H7ClN4O

22
C9H7ClN4O
Cl 2.977 -2.409 3.629
C 1.870 -2.084 2.348
C 2.257 -1.233 1.311
C 1.325 -1.008 0.328
C 0.088 -1.643 0.462
C -1.029 -1.496 -0.537
O -0.752 -0.518 -1.538
C -0.902 0.770 -1.186
C -0.690 1.735 -2.175
C -0.837 3.044 -1.775
N -1.165 3.394 -0.518
C -1.344 2.387 0.320
N -1.226 1.078 0.055
N -0.205 -2.450 1.474
N 0.697 -2.678 2.431
H 3.238 -0.785 1.303
H 1.533 -0.368 -0.516
H -1.949 -1.259 -0.009
H -1.155 -2.426 -1.085
H -0.432 1.455 -3.184
H -0.690 3.855 -2.475
H -1.610 2.638 1.338

Rotational constants (GHz): 1.298, 0.258, 0.238

O=C(O)[C@H]1CCS[C@H]2CN[C@H]3CNC[C@H]3C[C@H]21, C12H20N2O2S

37
C12H20N2O2S
O -0.855 -3.697 1.184
C -1.115 -2.959 0.271
O -0.857 -3.288 -1.015
C -1.754 -1.596 0.387
C -2.064 -1.277 1.844
C -2.872 0.003 1.975
S -2.008 1.449 1.322
C -1.643 0.805 -0.338
C -0.942 1.920 -1.122
N 0.383 2.311 -0.680
C 1.480 1.489 -1.147
C 2.825 2.121 -0.743
N 3.793 1.039 -0.594
C 3.000 -0.037 0.001
C 1.599 0.014 -0.640
C 0.511 -0.435 0.323
C -0.884 -0.527 -0.305
H -0.465 -4.171 -0.990
H -2.696 -1.660 -0.171
H -1.135 -1.193 2.410
H -2.624 -2.106 2.279
H -3.830 -0.094 1.459
H -3.078 0.228 3.020
H -2.610 0.632 -0.823
H -1.593 2.797 -1.099
H -0.862 1.607 -2.166
H 0.412 2.436 0.324
H 1.406 1.476 -2.236
H 3.169 2.873 -1.449
H 2.702 2.608 0.229
H 4.103 0.748 -1.513
H 3.495 -0.999 -0.119
H 2.915 0.162 1.073
H 1.585 -0.652 -1.507
H 0.797 -1.417 0.713
H 0.481 0.230 1.189
H -0.768 -0.841 -1.348

Rotational constants (GHz): 0.578, 0.346, 0.253

O=C(O)[C@H]1CCS[C@H]2CN[C@@H]3CNC[C@H]3C[C@H]21, C12H20N2O2S

37
C12H20N2O2S
O 1.490 0.466 3.750
C 0.611 -0.178 3.241
O 0.520 -1.519 3.395
C -0.504 0.363 2.382
C -0.444 1.886 2.329
C -1.627 2.477 1.578
S -1.699 1.930 -0.144
C -1.726 0.151 0.200
C -1.963 -0.617 -1.110
N -1.225 -0.220 -2.293
C 0.230 -0.131 -2.233
C 0.892 -0.791 -3.436
N 2.301 -0.855 -3.045
C 2.359 -0.962 -1.576
C 0.913 -0.856 -1.072
C 0.831 -0.157 0.277
C -0.505 -0.319 0.996
H 1.263 -1.775 3.956
H -1.435 0.065 2.879
H -0.436 2.272 3.349
H 0.488 2.208 1.866
H -2.567 2.216 2.069
H -1.559 3.563 1.545
H -2.604 -0.031 0.830
H -3.019 -0.526 -1.366
H -1.782 -1.675 -0.908
H -1.606 0.641 -2.656
H 0.552 0.916 -2.189
H 0.424 -1.773 -3.579
H 0.764 -0.215 -4.352
H 2.780 -1.619 -3.494
H 2.951 -0.138 -1.170
H 2.823 -1.892 -1.244
H 0.490 -1.863 -0.998
H 1.059 0.902 0.128
H 1.617 -0.558 0.925
H -0.656 -1.389 1.171

Rotational constants (GHz): 0.607, 0.336, 0.255